## Calculated reaction energies (gas phase, 298.15 K, ±0.6 kcal/mol)

| reaction | heat of reaction (kcal/mol) | ΔG (kcal/mol) |
| --- | --- | --- |
| N#CC1CCCC1 + C → C#N + CC1CCCC1 | 10.0 | 9.7 |
| N#CC1CCCC1 + ClCl → N#CC1CCC(Cl)C1 + Cl | -31.3 | -30.3 |
| N#CC1CCCC1 + O → NC(=O)C1CCCC1 | -16.7 | -5.7 |
| N#CC1CCCC1 + ClCl → N#CC1CCCC1Cl + Cl | -30.2 | -29.5 |
| CCc1ccc(N)o1 + ClCl → CC(Cl)c1ccc(N)o1 + Cl | -30.0 | -29.3 |
| CCc1ccc(N)o1 + O[N+](=O)[O-] → CCc1oc(N)cc1[N+](=O)[O-] + O | -29.9 | -28.4 |
| CCc1ccc(N)o1 + ClCl → CCc1cc(Cl)c(N)o1 + Cl | -27.5 | -27.1 |
| CCc1ccc(N)o1 + O[N+](=O)[O-] → CCc1cc([N+](=O)[O-])c(N)o1 + O | -35.6 | -33.8 |
| CCc1ccc(N)o1 + C → CC + Cc1ccc(N)o1 | 2.5 | 1.6 |
| CCc1ccc(N)o1 + ClCl → Nc1ccc(CCCl)o1 + Cl | -28.8 | -28.5 |
| CCc1ccc(N)o1 + ClCl → CCc1oc(N)cc1Cl + Cl | -27.5 | -27.2 |
| CC(=O)Nc1nnns1 + ClCl → O=C(CCl)Nc1nnns1 + Cl | -25.0 | -23.9 |
| CC(=O)Nc1nnns1 + C → CC + O=CNc1nnns1 | 10.3 | 10.2 |
| CC(=O)Nc1nnns1 + O → CC(=O)O + Nc1nnns1 | 2.7 | 1.2 |